Reaction enthalpies from bond strengths (calculated, gas phase, 298.15 K, bond dissociation enthalpies in kcal/mol, machine-learned potential, ±0.6 kcal/mol):

NCc1cccc(NCC(N)=O)c1 + hydrogen fluoride, F → NF + Cc1cccc(NCC(N)=O)c1: ΔH 50.3 kcal/mol
  broken: N-C in NCc1cccc(NCC(N)=O)c1 73.3, F-H in hydrogen fluoride, F 136.3
  formed: N-F in NF 69.7, C-H in Cc1cccc(NCC(N)=O)c1 89.6

NCc1cccc(NCC2CC2)c1 + hydrogen sulfide, S → mercaptocyclopropane, SC1CC1 + CNc1cccc(CN)c1: ΔH 6.4 kcal/mol
  broken: C-C in NCc1cccc(NCC2CC2)c1 90.2, S-H in hydrogen sulfide, S 90.9
  formed: C-S in mercaptocyclopropane, SC1CC1 83.5, C-H in CNc1cccc(CN)c1 91.2

NCc1cccc(NCO)c1 + methane, C → CCNc1cccc(CN)c1 + water, O: ΔH -4.7 kcal/mol
  broken: C-O in NCc1cccc(NCO)c1 90.2, C-H in methane, C 104.7
  formed: C-C in CCNc1cccc(CN)c1 81.0, O-H in water, O 118.6

NCc1cccc(NC[N+](=O)[O-])c1 + methane, C → CC[N+](=O)[O-] + NCc1cccc(N)c1: ΔH -0.8 kcal/mol
  broken: C-N in NCc1cccc(NC[N+](=O)[O-])c1 76.2, C-H in methane, C 104.7
  formed: C-C in CC[N+](=O)[O-] 91.1, N-H in NCc1cccc(N)c1 90.6

Nc1cccc(NCC2CC2)c1 + hydrogen chloride, Cl → Nc1cc(Cl)cc(NCC2CC2)c1 + hydrogen, [H][H]: ΔH 13.8 kcal/mol
  broken: C-H in Nc1cccc(NCC2CC2)c1 112.2, Cl-H in hydrogen chloride, Cl 103.0
  formed: C-Cl in Nc1cc(Cl)cc(NCC2CC2)c1 97.3, H-H in hydrogen, [H][H] 104.1

Nc1cccc(NCCc2ccccc2)c1 + hydrogen peroxide, OO → Nc1cccc(NCO)c1 + benzyl alcohol, OCc1ccccc1: ΔH -51.0 kcal/mol
  broken: C-C in Nc1cccc(NCCc2ccccc2)c1 70.2, O-O in hydrogen peroxide, OO 50.1
  formed: C-O in Nc1cccc(NCO)c1 90.0, C-O in benzyl alcohol, OCc1ccccc1 81.3

Nc1cccc(NCS)c1 + hydrogen chloride, Cl → Nc1cccc(NCCl)c1 + hydrogen sulfide, S: ΔH 0.4 kcal/mol
  broken: C-S in Nc1cccc(NCS)c1 67.1, Cl-H in hydrogen chloride, Cl 103.0
  formed: C-Cl in Nc1cccc(NCCl)c1 78.8, S-H in hydrogen sulfide, S 90.9